Geometry, calculated (isolated molecules, Å, at the energy minimum):

24
C10H12F2
H 1.015 1.897 0.756
H 1.237 -2.560 -1.353
C -0.067 0.396 -0.322
C -2.310 0.626 0.774
H -0.860 -1.275 -1.412
C 1.062 0.919 0.298
C 1.195 -1.583 -0.888
H -3.568 2.380 0.763
C 2.334 -1.067 -0.271
H -2.435 -0.452 0.663
H 4.240 -1.569 0.585
H 4.205 -1.609 -1.173
F -4.310 0.960 -0.447
C -3.661 1.296 0.737
H 3.449 -2.905 -0.255
C -1.379 1.128 -0.313
F -1.162 2.487 -0.088
C 2.248 0.192 0.319
H -1.841 0.807 1.743
H -1.863 1.048 -1.287
H 3.121 0.612 0.802
C 0.011 -0.860 -0.919
H -4.289 0.962 1.561
C 3.628 -1.832 -0.275

Structure: Cc1ccc([C@H](F)CCF)cc1

20
C5H9NO4S
H -0.464 1.222 1.826
H -2.502 -1.686 2.943
O 0.533 2.969 0.378
C -2.195 -0.736 2.513
N 1.225 2.122 -0.115
H -3.019 -0.293 1.956
C -0.563 0.640 0.910
O 0.331 -1.457 2.225
H 1.538 0.204 0.610
H 1.029 -1.644 -3.159
C 0.558 0.128 -1.287
H 1.299 -0.008 -3.791
C 1.677 -0.773 -3.118
H -1.837 -0.067 3.293
O -0.492 0.067 -1.872
O 1.730 -0.264 -1.776
S -0.838 -1.083 1.392
H -1.417 0.985 0.329
H 2.697 -1.036 -3.365
C 0.710 0.709 0.108

Structure: COC(=O)[C@H](C[S@](C)=O)N=O

15
C3H7NO4
O 0.027 0.425 -2.531
H -0.986 0.621 1.744
C -0.218 0.611 -0.228
H 1.783 1.207 -0.716
O -0.602 -1.300 1.265
O -0.971 -1.205 -1.512
H 1.400 1.202 1.013
C -1.059 -0.021 0.868
N -0.407 -0.117 -1.533
H 1.366 -1.133 0.768
H -0.570 1.624 -0.424
H -0.802 -1.890 0.530
O 1.865 -0.619 0.123
H -2.105 -0.059 0.560
C 1.278 0.655 0.072

Structure: O=[N+]([O-])C(CO)CO

21
C7H12OS
C -1.226 2.158 0.055
H -0.205 2.396 0.331
H -2.462 0.974 -1.201
H 0.584 -3.035 -1.163
C -1.402 1.056 -0.950
S 2.350 -2.166 0.081
C 2.177 -0.910 1.349
H 0.604 -0.583 -1.848
H 0.028 -2.574 0.458
H -3.260 2.602 0.368
C -0.900 -0.255 -0.421
H -0.862 1.298 -1.867
H -2.055 3.599 1.351
H 3.179 -0.713 1.721
H 1.548 -1.290 2.153
H -1.390 -0.631 0.473
H 1.750 -0.011 0.909
C 0.595 -2.243 -0.413
C 0.097 -0.955 -0.965
C -2.232 2.821 0.623
O 3.082 -1.537 -1.045

Structure: C=CC/C=C/C[S@](C)=O